## Geometry (calculated, isolated molecules, Å, at the energy minimum)

15
C5H7FS2
F 1.854 2.017 -0.230
C -0.740 -0.187 -0.633
C 1.027 2.826 0.524
S -1.490 1.321 0.042
H -1.364 -0.437 -1.492
C 0.369 -3.510 -0.726
S -0.158 1.878 1.476
H -0.136 -1.035 1.244
H -1.730 -1.546 0.710
H 0.260 0.046 -0.991
H 0.503 3.497 -0.151
H 1.639 3.375 1.238
H 0.806 -4.372 -1.164
C -0.715 -1.335 0.370
C -0.125 -2.537 -0.216

Structure: C#CCCSSCF